**Conformers of CCO/C(=C\[C@@]12CCCC[C@H]1CCO2)c1cc(C(N)=O)ccn1, computed (isolated molecules, atoms numbered as in the SMILES, hydrogens last, from a machine-learned potential, ±0.1 kcal/mol)**

| conformer | shape | energy above the lowest (kcal/mol) |
| --- | --- | --- |
| 1 | C1-C2-O3-C4 176°; C2-O3-C4-C5 103°; C4-C5-C6-C7 68°; O3-C4-C15-C16 -9°; C16-C17-C18-N19 -159°; C5 on C6 axial; O14 on C6 equatorial; C12 on C11 equatorial | 0.00 |
| 2 | C1-C2-O3-C4 175°; C2-O3-C4-C5 104°; C4-C5-C6-C7 67°; O3-C4-C15-C16 -11°; C16-C17-C18-N19 161°; C5 on C6 axial; O14 on C6 equatorial; C12 on C11 equatorial | 0.26 |
| 3 | C1-C2-O3-C4 177°; C2-O3-C4-C5 -75°; C4-C5-C6-C7 113°; O3-C4-C15-C16 -7°; C16-C17-C18-N19 157°; C5 on C6 axial; O14 on C6 equatorial; C12 on C11 equatorial | 0.82 |
| 4 | C1-C2-O3-C4 -96°; C2-O3-C4-C5 -63°; C4-C5-C6-C7 112°; O3-C4-C15-C16 -5°; C16-C17-C18-N19 19°; C5 on C6 axial; O14 on C6 equatorial; C12 on C11 equatorial | 1.13 |
| 5 | C1-C2-O3-C4 -173°; C2-O3-C4-C5 118°; C4-C5-C6-C7 71°; O3-C4-C15-C16 160°; C16-C17-C18-N19 161°; C5 on C6 axial; O14 on C6 equatorial; C12 on C11 equatorial | 2.50 |